Calculated isomers of C12H19N3O2 (isolated molecules, 298.15 K, ±0.3 kcal/mol)

isomer,relative enthalpy (kcal/mol)
OCCc1ncc(/C=C/[C@@H]2CCC[C@H]2NO)[nH]1,3.6
OCCc1ncc(/C=C\[C@@H]2CCC[C@@H]2NO)[nH]1,3.3
OCCc1ncc(/C=C/[C@@H]2CCC[C@@H]2NO)[nH]1,3.0
OCCc1ncc(/C=C\[C@@H]2CCC[C@H]2NO)[nH]1,0.0